**Calculated enthalpies of isomers (isolated molecules, 298.15 K)**

**C6H10O2 (±1.5 kJ/mol)**

isomer: enthalpy above the lowest of these (kJ/mol)
C1CO[C@@H]([C@H]2CO2)C1: 164
CC[C@@H]1O[C@H]1C(C)=O: 112
O=CC1CCOCC1: 64
O=C[C@@H]1CCCCO1: 62
C=C(C)CCOC=O: 50
C=C(O)CCC(C)=O: 42
CC/C=C/C(=O)OC: 33
C=CC[C@@H](C)C(=O)O: 0

**C9H11N7O5S (±1.3 kJ/mol)**

N#C[C@@H]1C[C@@]([N+](=O)[O-])([C@@](NN)(Oc2cscn2)[N+](=O)[O-])CN1: 7
N#C[C@@H]1C[C@@]([N+](=O)[O-])([C@](NN)(Oc2cscn2)[N+](=O)[O-])CN1: 5
N#C[C@@H]1C[C@]([N+](=O)[O-])([C@@](NN)(Oc2cscn2)[N+](=O)[O-])CN1: 1
N#C[C@@H]1C[C@]([N+](=O)[O-])([C@](NN)(Oc2cscn2)[N+](=O)[O-])CN1: 0

**C7H10O5 (±0.9 kJ/mol)**

O=C(O)C(=O)/C=C/[C@@H](O)CCO: 3
O=C(O)C(=O)/C=C\[C@@H](O)CCO: 0

**C5H9NO2Si (±0.8 kJ/mol)**

NC(=O)/C=C\C(=O)C[SiH3]: 9
NC(=O)/C=C/C(=O)C[SiH3]: 0

**C5H9ClOS (±0.8 kJ/mol)**

C/C(=C\[S@@](C)=O)CCl: 1
C/C(=C/[S@@](C)=O)CCl: 0

**C9H14FNSi (±2 kJ/mol)**

CN(C)C[SiH2]c1ccc(F)cc1: 185
C[Si](C)(C)c1ncccc1CF: 52
Cc1ccc([Si](C)(C)C)nc1F: 0

**C17H20 (±1.1 kJ/mol)**

C#CC[C@@H](C=C)C[C@@H](C=C)Cc1ccccc1: 6
C#CC[C@@H](C=C)C[C@H](C=C)Cc1ccccc1: 0

**C3H5FOSi (±1.2 kJ/mol)**

O=C=C([SiH3])CF: 41
C#C[SiH2]OCF: 0